# Isomers (calculated, gas phase, 298.15 K)

## C12H11NO (±0.01 eV)

isomer: enthalpy above the lowest of these (eV)
CO/C=C/C=C\c1ccc(C#N)cc1: 0.088
CO/C=C\C=C\c1ccc(C#N)cc1: 0.047
CO/C=C\C=C/c1ccc(C#N)cc1: 0.152
CO/C=C/C=C/c1ccc(C#N)cc1: 0.000

## C10H12S (±0.009 eV)

SC/C=C/Cc1ccccc1: 0.000
SC/C=C\Cc1ccccc1: 0.059

## C6H12N2O (±0.008 eV)

NC/C(=N\O)C1CCC1: 0.000
NC/C(=N/O)C1CCC1: 0.002

## C15H16Si (±0.03 eV)

[SiH3]/C=C/c1cccc(Cc2ccccc2)c1: 0.145
Cc1ccc(/C=C/c2cccc([SiH3])c2)cc1: 0.000

## C5H10N2O (±0.008 eV)

CC(=O)N[C@@H]1C[C@@H]1N: 0.010
CC(=O)N[C@@H]1C[C@H]1N: 0.000

## C12H12O3S (±0.03 eV)

CS(=O)(=O)c1cccc2ccc(CO)cc12: 0.000
COc1ccc2cccc(S(C)(=O)=O)c2c1: 0.193
CS(=O)(=O)c1ccc2cc(C3CC3)oc2c1: 1.017
CS(=O)(=O)c1cc2ccc(C3CC3)cc2o1: 1.406